## Tautomers (computed, isolated molecules, 298.15 K, ±0.5 kcal/mol)

tautomer A,tautomer B,ΔH (A to B) (kcal/mol),ΔG (A to B) (kcal/mol),B at equilibrium (%)
OC1=C(OC(F)(F)F)CCO1,O=C1OCCC1OC(F)(F)F,-23.8,-23.6,>99